A distorted molecule: computed positions (Å) and forces (kJ/mol/Å, ±0.9); atoms in the order of the SMILES, hydrogens last

## CS(=O)(=O)NC(=S)NC1CCC1

Energy above the relaxed shape: 46.4 kJ/mol

{"atoms": ["C", "S", "O", "O", "N", "C", "S", "N", "C", "C", "C", "C", "H", "H", "H", "H", "H", "H", "H", "H", "H", "H", "H", "H"],
 "positions": [[1.252, 0.536, 3.122], [0.8, -1.107, 2.671], [0.679, -1.892, 3.848], [1.734, -1.544, 1.484], [-0.731, -0.969, 2.075], [-1.124, -0.249, 0.935], [-2.648, 0.389, 0.877], [-0.205, -0.156, -0.029], [-0.459, 0.503, -1.287], [0.752, 0.701, -2.211], [-0.2, 0.446, -3.402], [-1.16, -0.268, -2.424], [2.278, 0.491, 3.48], [0.584, 0.876, 3.907], [1.182, 1.169, 2.241], [-1.453, -1.016, 2.78], [0.639, -0.705, 0.07], [-0.977, 1.439, -1.087], [1.459, -0.123, -2.101], [1.286, 1.646, -2.155], [-0.627, 1.375, -3.773], [0.188, -0.128, -4.239], [-2.231, -0.126, -2.535], [-0.936, -1.332, -2.357]],
 "forces": [[21.7, 2.6, -12.9], [282.3, -136.6, -389.5], [11.1, -13.8, 2.9], [-331.7, 161.6, 411.7], [20.2, -3.1, -13.0], [5.3, 5.9, -22.1], [-0.5, -1.4, 5.3], [-16.9, 5.2, 4.2], [0.7, 1.1, 1.7], [1.9, -0.3, 1.2], [-0.7, 1.3, -2.2], [-1.7, 0.6, -1.0], [-1.9, 0.0, -2.3], [-5.3, -6.7, 1.0], [0.5, -1.3, -1.3], [1.0, -3.3, 6.5], [14.9, -9.8, 8.5], [-0.9, 0.3, -0.6], [-0.6, 0.9, 0.3], [-0.6, -1.6, -0.2], [0.2, -0.6, 0.6], [-0.2, -0.1, 0.7], [0.5, 0.1, -0.2], [0.7, -0.8, 0.8]]}